## Deprotonation enthalpies, computed (isolated molecules, 298.15 K, ±0.5 kcal/mol)

### CCOC1CNCNC1

ion formed: atom; deprotonation enthalpy (kcal/mol)
CCOC1C[N-]CNC1: N; 384.1

### CCOCC1CCCN1

CCOCC1CCC[N-]1: N; 385.4

### CCOCC1CCNC1

CCOCC1CC[N-]C1: N; 389.0

### CCOc1c[nH]nn1

CCOc1c[n-]nn1: N; 341.6

### CCOc1cc[nH]n1

CCOc1cc[n-]n1: N; 353.9

### CCOc1ccc[nH]1

CCOc1ccc[n-]1: N; 355.0